# Calculated dissociation curves (gas phase, molecules kept rigid in the shapes that they have in contact, zero with the same shapes far apart, from a machine-learned potential, ±0.004 eV)

## ClCCCBr and CCO, Cl···H

| distance (Å) | energy (eV) |
| --- | --- |
| 2.06 | -0.095 |
| 2.26 | -0.196 |
| 2.46 | -0.218 |
| 2.66 | -0.206 |
| 2.86 | -0.180 |
| 3.16 | -0.139 |
| 3.46 | -0.104 |
| 3.96 | -0.064 |
| 4.46 | -0.041 |
| 5.46 | -0.019 |
| 6.46 | -0.010 |
| 8.46 | -0.004 |

## C[S@@](=O)C[SiH3] and CS, S···S

| distance (Å) | energy (eV) |
| --- | --- |
| 3.32 | -0.129 |
| 3.52 | -0.215 |
| 3.72 | -0.236 |
| 3.92 | -0.224 |
| 4.12 | -0.200 |
| 4.42 | -0.158 |
| 4.72 | -0.121 |
| 5.22 | -0.077 |
| 5.72 | -0.049 |
| 6.72 | -0.023 |
| 7.72 | -0.012 |
| 9.72 | -0.005 |

## CCCC(N)=O and CN(C)C, H···N

| distance (Å) | energy (eV) |
| --- | --- |
| 1.55 | -0.168 |
| 1.75 | -0.380 |
| 1.95 | -0.429 |
| 2.15 | -0.403 |
| 2.35 | -0.350 |
| 2.65 | -0.264 |
| 2.95 | -0.191 |
| 3.45 | -0.109 |
| 3.95 | -0.063 |
| 4.95 | -0.024 |
| 5.95 | -0.010 |
| 7.95 | -0.003 |

## O=C1CC[C@@H]1F and NC=O, O···H

| distance (Å) | energy (eV) |
| --- | --- |
| 1.58 | -0.152 |
| 1.78 | -0.334 |
| 1.98 | -0.374 |
| 2.18 | -0.353 |
| 2.38 | -0.310 |
| 2.68 | -0.242 |
| 2.98 | -0.185 |
| 3.48 | -0.119 |
| 3.98 | -0.080 |
| 4.98 | -0.041 |
| 5.98 | -0.023 |
| 7.98 | -0.010 |

## N=CC1CCC1 and CN(C)C, H···N

| distance (Å) | energy (eV) |
| --- | --- |
| 1.81 | -0.103 |
| 2.01 | -0.208 |
| 2.21 | -0.233 |
| 2.41 | -0.220 |
| 2.61 | -0.194 |
| 2.91 | -0.151 |
| 3.21 | -0.113 |
| 3.71 | -0.069 |
| 4.21 | -0.044 |
| 5.21 | -0.019 |
| 6.21 | -0.010 |
| 8.21 | -0.004 |

## C1CC1C1CC1 and C1CCOC1, C···O

| distance (Å) | energy (eV) |
| --- | --- |
| 3.04 | -0.076 |
| 3.24 | -0.141 |
| 3.44 | -0.156 |
| 3.64 | -0.148 |
| 3.84 | -0.131 |
| 4.14 | -0.101 |
| 4.44 | -0.075 |
| 4.94 | -0.044 |
| 5.44 | -0.026 |
| 6.44 | -0.010 |
| 7.44 | -0.004 |
| 9.44 | -0.001 |